Calculated conformers (gas phase, atoms numbered as in the SMILES, hydrogens last, ±0.004 eV):

NCc1ccc2cc3nncc(C(=O)O)c3c(NN)c2c1Br

| conformer | shape | relative energy (eV) |
| --- | --- | --- |
| 1 | H23-N1-C2-C3 166°; N1-C2-C3-C4 -6°; C11-C12-C13-O14 -84°; C12-C13-O15-H31 -178°; C16-C17-N18-N19 -95°; hydrogen bond N19-H···O14 2.13 Å | 0.000 |
| 2 | H23-N1-C2-C3 167°; N1-C2-C3-C4 -6°; C11-C12-C13-O14 -78°; C12-C13-O15-H31 -178°; C16-C17-N18-N19 -88°; hydrogen bond N19-H···O14 2.30 Å | 0.035 |
| 3 | H23-N1-C2-C3 166°; N1-C2-C3-C4 -14°; C11-C12-C13-O14 -33°; C12-C13-O15-H31 30°; C16-C17-N18-N19 -71° | 0.055 |
| 4 | H23-N1-C2-C3 174°; N1-C2-C3-C4 -99°; C11-C12-C13-O14 -33°; C12-C13-O15-H31 30°; C16-C17-N18-N19 -71° | 0.094 |

C[C@H]1[C@H]2SCC[C@@]2(N(C)C)[C@H](O)[C@]1(C#Cc1csnn1)C(F)(F)F

| conformer | shape | relative energy (eV) |
| --- | --- | --- |
| 1 | C6-C7-N8-C9 -64°; C7-C11-O12-H41 5°; C11-C13-C21-F22 47°; hydrogen bond O12-H···N8 1.93 Å | 0.000 |
| 2 | C6-C7-N8-C9 60°; C7-C11-O12-H41 6°; C11-C13-C21-F22 -74°; hydrogen bond O12-H···N8 1.93 Å | 0.000 |
| 3 | C6-C7-N8-C9 -36°; C7-C11-O12-H41 8°; C11-C13-C21-F22 -66°; hydrogen bond O12-H···N8 1.89 Å | 0.144 |
| 4 | C6-C7-N8-C9 -159°; C7-C11-O12-H41 46°; C11-C13-C21-F22 -72°; hydrogen bond O12-H···N8 2.15 Å | 0.236 |
| 5 | C6-C7-N8-C9 -92°; C7-C11-O12-H41 -25°; C11-C13-C21-F22 -48°; hydrogen bond O12-H···N8 1.96 Å | 0.245 |

C[C@H]1CS[C@H]2OC[C@]3(Br)COC[C@]3(C(C)(C)C)[C@H]2C1

| conformer | shape | relative energy (eV) |
| --- | --- | --- |
| 1 | C12-C13-C14-C15 -77°; C1 on C2 equatorial; O6 on C5 axial; C13 on C18 equatorial; S4 on C5 equatorial; Br9 on C8 axial; C10 on C8 equatorial; C12 on C13 axial; C14 on C13 equatorial; C19 on C18 axial | 0.000 |
| 2 | C12-C13-C14-C15 -70° | 0.221 |
| 3 | C12-C13-C14-C15 -81° | 0.234 |